Geometry (computed, gas phase, Å, at the energy minimum)

36
C11H22O2Si
O -1.8298 1.9416 -0.4581
C 0.9156 -2.2656 1.1915
C 0.1015 2.9204 0.5073
H -1.8131 -4.0442 0.8405
H 0.3157 5.0484 0.2242
H -0.1901 3.9052 2.4045
C -0.6108 3.0611 1.8574
H -2.2547 -2.3991 0.3657
H 1.1943 -1.4304 -1.9211
C 0.1439 -1.6453 -1.7157
H 0.3908 4.1236 -1.2806
C -0.1057 4.1984 -0.3129
H 0.4414 -1.3471 1.5397
H -2.2425 -3.6838 -0.8344
H -0.4807 2.1621 2.4609
H -2.1290 1.1270 -0.9506
C -0.5963 -0.4035 -1.3524
H -1.1643 4.3818 -0.4815
O -1.8129 -0.3131 -1.5971
H 1.7777 1.8034 1.3296
H -0.3172 -2.0834 -2.6017
H 1.1713 0.5311 -0.4751
C -1.7287 -3.2995 0.0474
H 0.4555 -4.8691 -1.8243
C -0.5316 1.7713 -0.2393
H -1.6757 3.2318 1.7167
C 0.1174 0.6490 -0.6613
H 1.9954 3.5518 1.2870
H 2.1349 2.6181 -0.2017
H 1.9661 -2.0468 0.9923
H 0.9239 -5.2456 -0.1672
H 1.9772 -4.2558 -1.1756
C 0.9353 -4.4668 -0.9312
Si 0.0580 -2.9346 -0.3261
H 0.8760 -2.9930 2.0041
C 1.5913 2.7006 0.7393

Structure: CC(C)(C)/C(O)=C/C(=O)C[Si](C)(C)C

21
C9H10OS
S 1.4804 -0.9359 -2.9949
C 0.5499 1.4051 -1.8046
C -0.0400 0.6741 0.5329
C -0.9880 -1.0773 2.5044
H -0.4026 0.4741 -3.4654
H -1.0858 2.1991 1.6238
H 0.9656 -1.0518 -0.2704
H 0.9511 2.2076 -2.4129
H -0.5642 -0.4205 -1.9543
H -1.9306 0.6444 3.3503
C -0.8346 1.1484 1.5790
H -1.3418 -1.7679 3.2556
H 2.2747 -0.0066 -3.5367
C -0.1757 -1.5464 1.4781
C 0.4532 1.6155 -0.4846
C 0.2969 -0.6819 0.4979
C 0.1115 0.1899 -2.5501
O 0.1396 -2.8732 1.4845
H 0.7437 2.5916 -0.1133
C -1.3083 0.2728 2.5484
H 0.7052 -3.0612 0.7323

Structure: Oc1cccc(/C=C\CS)c1